# Enthalpies of isomers (computed, isolated molecules, 298.15 K)

## C13H14O3 (±1.1 kJ/mol)

{"isomer": "C=C(CO/C=C\\c1ccccc1)C(=O)OC", "relative_enthalpy_kj_per_mol": 0}
{"isomer": "C=C(CO/C=C/c1ccccc1)C(=O)OC", "relative_enthalpy_kj_per_mol": 0}

## C9H11FN2 (±2 kJ/mol)

{"isomer": "NC[C@@H]1CN1c1ccc(F)cc1", "relative_enthalpy_kj_per_mol": 116}
{"isomer": "N=C(CCN)c1ccc(F)cc1", "relative_enthalpy_kj_per_mol": 26}
{"isomer": "C/N=C(/CCF)c1ccncc1", "relative_enthalpy_kj_per_mol": 70}
{"isomer": "C/N=C(\\F)Cc1ccc(N)cc1", "relative_enthalpy_kj_per_mol": 0}
{"isomer": "FCc1nccc(C2CCC2)n1", "relative_enthalpy_kj_per_mol": 82}

## C7H11BO2 (±1.9 kJ/mol)

{"isomer": "OB(O)/C=C/C=C/C1CC1", "relative_enthalpy_kj_per_mol": 29}
{"isomer": "C=C(C)C(=C)/C=C/B(O)O", "relative_enthalpy_kj_per_mol": 0}
{"isomer": "C=CCC(=C)/C=C/B(O)O", "relative_enthalpy_kj_per_mol": 13}
{"isomer": "C=CC/C=C/C=C/B(O)O", "relative_enthalpy_kj_per_mol": 11}